Computed conformers (gas phase, atoms numbered as in the SMILES, hydrogens last, ±0.4 kJ/mol):

NCc1ccc(C(N)=O)s1

conformer: shape | ΔE (kJ/mol)
1: H11-N1-C2-C3 174°; N1-C2-C3-C4 146°; C5-C6-C7-N8 -177°; C6-C7-N8-H17 174° | 0.00
2: H11-N1-C2-C3 -54°; N1-C2-C3-C4 101°; C5-C6-C7-N8 6°; C6-C7-N8-H17 19° | 1.35
3: H11-N1-C2-C3 -67°; N1-C2-C3-C4 147°; C5-C6-C7-N8 -6°; C6-C7-N8-H17 -21° | 1.65
4: H11-N1-C2-C3 63°; N1-C2-C3-C4 102°; C5-C6-C7-N8 173°; C6-C7-N8-H17 -172° | 1.72
5: H11-N1-C2-C3 -175°; N1-C2-C3-C4 27°; C5-C6-C7-N8 -5°; C6-C7-N8-H17 -171° | 2.83

C[Si](C)(C)[C@@H]1CC[C@H]1C(=O)Nc1ccccc1

1: C1-Si2-C5-C6 166°; C7-C8-C9-O10 49°; C8-C9-N11-C12 -177°; C9-N11-C12-C13 180° | 0.00
2: C1-Si2-C5-C6 48°; C7-C8-C9-O10 5°; C8-C9-N11-C12 -172°; C9-N11-C12-C13 -10° | 1.04
3: C1-Si2-C5-C6 169°; C7-C8-C9-O10 16°; C8-C9-N11-C12 -174°; C9-N11-C12-C13 -1° | 1.09
4: C1-Si2-C5-C6 179°; C7-C8-C9-O10 -36°; C8-C9-N11-C12 177°; C9-N11-C12-C13 2° | 1.18
5: C1-Si2-C5-C6 -60°; C7-C8-C9-O10 131°; C8-C9-N11-C12 -179°; C9-N11-C12-C13 1° | 2.50

CSc1c(F)nnc(C#N)c1CCO

1: C1-S2-C3-C4 40°; C8-C11-C12-C13 92°; C11-C12-C13-O14 -55°; C12-C13-O14-H22 -65° | 0.00
2: C1-S2-C3-C4 47°; C8-C11-C12-C13 84°; C11-C12-C13-O14 61°; C12-C13-O14-H22 -174° | 1.44
3: C1-S2-C3-C4 -58°; C8-C11-C12-C13 85°; C11-C12-C13-O14 57°; C12-C13-O14-H22 54° | 3.10
4: C1-S2-C3-C4 42°; C8-C11-C12-C13 99°; C11-C12-C13-O14 -58°; C12-C13-O14-H22 -180° | 4.92

O=C(c1ccc2ccccc2c1)c1cnncn1

1: O1-C2-C3-C4 -13°; O1-C2-C13-C14 -30° | 0.00
2: O1-C2-C3-C4 -159°; O1-C2-C13-C14 28° | 2.95

NC[C@@H](CF)CC(F)F

1: H10-N1-C2-C3 64°; N1-C2-C3-C4 -80°; C2-C3-C4-F5 63°; C2-C3-C6-C7 52°; C3-C6-C7-F8 56° | 0.00
2: H10-N1-C2-C3 161°; N1-C2-C3-C4 -68°; C2-C3-C4-F5 -175°; C2-C3-C6-C7 62°; C3-C6-C7-F8 169° | 3.13
3: H10-N1-C2-C3 82°; N1-C2-C3-C4 -57°; C2-C3-C4-F5 -47°; C2-C3-C6-C7 174°; C3-C6-C7-F8 -50° | 4.87
4: H10-N1-C2-C3 76°; N1-C2-C3-C4 61°; C2-C3-C4-F5 65°; C2-C3-C6-C7 150°; C3-C6-C7-F8 58° | 5.03
5: H10-N1-C2-C3 -66°; N1-C2-C3-C4 64°; C2-C3-C4-F5 68°; C2-C3-C6-C7 -176°; C3-C6-C7-F8 -172° | 6.36

O=C(/C=C(\O)C(=O)O)COc1ccccc1

1: O1-C2-C3-C4 1°; C3-C4-O5-H18 0°; C3-C4-C6-O7 1°; C4-C6-O8-H19 0°; O1-C2-C9-O10 -179°; hydrogen bond O5-H···O1 1.65 Å | 0.00
2: O1-C2-C3-C4 -1°; C3-C4-O5-H18 1°; C3-C4-C6-O7 -4°; C4-C6-O8-H19 180°; O1-C2-C9-O10 160°; hydrogen bond O5-H···O1 1.69 Å | 0.41
3: O1-C2-C3-C4 2°; C3-C4-O5-H18 -1°; C3-C4-C6-O7 -177°; C4-C6-O8-H19 -180°; O1-C2-C9-O10 -160°; hydrogen bond O5-H···O1 1.69 Å | 2.40
4: O1-C2-C3-C4 0°; C3-C4-O5-H18 0°; C3-C4-C6-O7 2°; C4-C6-O8-H19 -180°; O1-C2-C9-O10 177°; hydrogen bond O5-H···O1 1.68 Å | 2.42
5: O1-C2-C3-C4 1°; C3-C4-O5-H18 0°; C3-C4-C6-O7 -178°; C4-C6-O8-H19 -180°; O1-C2-C9-O10 176°; hydrogen bond O5-H···O1 1.68 Å | 4.82